Geometry (calculated, gas phase, Å, at the energy minimum):

25
C8H9N5O3
H 1.76 0.17 -1.91
C -2.14 1.18 0.14
N 1.73 -2.21 1.28
C 1.26 0.12 0.73
C -0.52 1.71 1.43
C 1.84 1.11 -1.37
C -3.48 1.25 -0.45
H 1.59 0.20 1.76
N 1.64 -3.37 0.60
C 1.18 -3.16 -0.64
H 0.11 2.17 2.16
O -3.88 0.53 -1.32
C -1.12 0.31 -0.17
H 1.02 -3.95 -1.36
N -1.75 2.05 1.13
H -1.05 -0.49 -0.88
N 0.94 -1.88 -0.82
H -3.71 2.67 0.75
C 1.30 -1.34 0.38
N -0.09 0.65 0.68
H 2.66 1.69 -1.77
O 2.16 0.90 0.00
H 1.90 -4.23 1.05
H 0.92 1.68 -1.47
O -4.24 2.23 0.07

Structure: CO[C@H](c1nc[nH]n1)n1cnc(C(=O)O)c1

35
C10H12F5N7O
C -0.93 -0.20 0.08
N -3.09 -0.35 0.01
N 2.90 0.80 -2.13
H 2.87 -2.00 0.16
F -5.01 1.51 -0.07
F -1.17 3.12 -1.06
F -3.81 2.39 -1.62
H 0.50 -3.79 -0.22
H 2.19 -3.21 1.25
C 2.57 0.51 -0.89
H 1.11 -2.64 -1.42
C 0.54 -0.49 0.30
N 0.78 0.00 -2.09
F -3.57 3.03 0.42
C 2.14 -2.16 0.96
H 0.38 2.11 -0.32
H 0.90 0.61 3.35
F -0.78 2.92 1.07
H 0.39 -1.03 2.86
N -1.91 -1.05 0.16
C -0.66 2.31 -0.12
C 1.78 0.47 -2.82
H 3.17 0.65 -0.01
C 0.36 0.03 2.62
N 0.78 -1.88 0.54
O 1.01 0.29 1.37
H 1.68 0.58 -3.89
H 2.42 -1.55 1.82
H -0.59 -2.58 -0.91
N 1.30 0.05 -0.84
N -1.41 1.08 -0.11
C -3.80 1.98 -0.35
C -2.77 0.90 -0.14
C 0.43 -2.76 -0.58
H -0.68 0.36 2.59

Structure: CO[C@](c1nnc(C(F)(F)F)n1C(F)F)(N(C)C)n1cncn1

27
C6H13N5O2S
H -1.46 1.38 -1.43
N 2.00 -1.12 -3.12
O 0.76 -0.92 2.41
N 2.37 -0.02 -3.65
C 0.36 2.65 0.98
C -0.73 -1.25 0.53
H 0.40 3.72 0.83
N -1.84 -1.25 1.50
C 0.69 0.65 -0.22
N 1.40 -1.02 -1.91
H -1.33 -0.32 -1.97
H -2.54 -0.58 1.23
O 0.65 2.06 -0.28
H 0.28 -2.76 1.60
S 1.99 1.28 -2.67
H 1.10 2.34 1.72
H -0.63 2.35 1.32
C -1.54 0.34 -1.11
H 1.33 0.34 0.60
C 1.32 0.23 -1.53
H -0.90 -1.95 -0.30
C 0.49 -1.74 1.29
H -0.10 -0.76 2.80
N -0.62 0.11 -0.00
H 1.38 -1.76 0.66
H -2.56 0.16 -0.79
H -2.28 -2.16 1.53

Structure: CO[C@H](c1nnns1)N(C)[C@H](N)CO

27
C6H13N5O2S
H 1.15 2.35 -1.33
H -2.35 0.45 0.20
C 0.41 0.69 0.61
H 2.39 -0.28 -0.74
H -0.56 1.16 0.80
H 1.47 -1.10 -2.00
H -0.77 -2.62 -0.95
H 0.23 3.21 -0.08
H -1.22 -1.90 0.45
O -3.24 -0.14 -1.56
H 1.99 3.43 -0.18
N 0.01 -1.20 2.17
C 1.18 2.72 -0.31
N 1.62 -1.32 3.71
H -0.84 -0.70 -2.17
C 1.48 -0.83 -0.94
N 0.53 -1.82 3.26
C -2.12 0.36 -0.87
H 1.50 -1.76 -0.35
O 1.42 1.66 0.61
H -3.27 -1.08 -1.35
C 0.74 -0.19 1.80
C -0.94 -0.58 -1.09
H -1.90 1.35 -1.27
N 0.33 0.00 -0.65
N -1.32 -1.88 -0.56
S 2.09 0.01 2.80

Structure: CO[C@H](c1nnns1)N(C)[C@@H](N)CO

34
C11H18N2O2S
H 2.22 -0.61 1.99
H 0.25 -0.90 -2.29
C 0.86 -1.67 -1.80
C -0.04 -2.83 -1.40
C -2.18 2.03 2.71
H -1.16 1.76 -2.11
H -0.47 -3.30 -2.29
H 2.16 -0.20 -0.92
H 0.54 -3.59 -0.87
H -0.04 3.11 -1.81
C -1.39 0.84 1.08
C -0.43 0.43 -0.01
H -1.40 2.83 -0.70
H -1.02 -0.09 -0.76
C 0.63 -0.53 0.54
C 1.55 -1.03 -0.59
H 0.86 0.39 2.50
O -3.19 3.17 4.51
H 1.98 0.99 1.28
H 2.56 -1.30 -3.10
O 0.22 1.53 -0.58
N -2.42 0.05 1.36
H -0.86 -2.52 -0.76
H -1.53 3.90 3.61
N -1.22 1.97 1.82
C -2.30 3.13 3.69
H 2.23 -1.77 -0.15
C -0.65 2.35 -1.34
H 2.55 -2.90 -2.35
C 1.92 -2.12 -2.80
H 1.46 -2.54 -3.69
S -3.25 0.70 2.61
H 0.08 -1.38 0.95
C 1.47 0.10 1.64

Structure: CO[C@H](c1nsc(C=O)n1)[C@H](C)CC(C)C

34
C11H18N2O2S
C 1.58 -2.77 1.67
H -1.37 0.27 -2.21
C -0.23 -0.45 1.60
C 1.38 0.46 -2.67
H 0.18 3.35 2.74
O -1.08 3.08 4.30
O 0.57 -2.55 0.71
C 0.08 2.53 -2.11
N 0.08 0.87 1.78
H 1.72 -3.84 1.75
H 2.52 -2.30 1.36
H -0.53 3.03 -1.36
H 0.81 0.28 -3.59
H -1.34 0.86 -0.56
C -0.53 -1.11 -0.82
H -2.43 -1.84 -1.53
H 0.95 3.15 -2.31
C -1.87 -1.81 -0.59
C 0.50 1.14 -1.63
H 2.23 1.09 -2.93
H 0.01 -1.67 -1.59
H 1.08 1.27 -0.71
H 1.29 -2.37 2.65
C -0.48 2.70 3.33
H -2.47 -1.27 0.14
H -0.50 2.45 -3.03
H -1.73 -2.83 -0.24
H 1.77 -0.49 -2.32
S -1.51 0.08 3.57
N -1.05 -1.03 2.45
C -0.57 1.30 2.84
C -0.75 0.32 -1.31
H 1.32 -0.71 0.20
C 0.36 -1.19 0.42

Structure: CO[C@H](c1nsc(C=O)n1)[C@@H](C)CC(C)C